**Computed conformers (gas phase, atoms numbered as in the SMILES, hydrogens last, ±0.4 kJ/mol)**

**OB(O)O[C@H]1C[C@@](F)(S)CS[C@H]1/N=C(/CCl)c1nnon1**

conformer: shape, relative energy (kJ/mol)
1: H22-O1-B2-O3 179°; O1-B2-O3-H23 -1°; O1-B2-O4-C5 -175°; B2-O4-C5-C6 -34°; C6-C7-S9-H27 -45°; O4 on C5 equatorial; F8 on C7 axial; S9 on C7 equatorial; N13 on C12 axial, 0.00
2: H22-O1-B2-O3 -1°; O1-B2-O3-H23 179°; O1-B2-O4-C5 -13°; B2-O4-C5-C6 138°; C6-C7-S9-H27 -166°; O4 on C5 axial; F8 on C7 equatorial; S9 on C7 axial; N13 on C12 equatorial, 3.49
3: H22-O1-B2-O3 1°; O1-B2-O3-H23 1°; O1-B2-O4-C5 -180°; B2-O4-C5-C6 157°; C6-C7-S9-H27 177°; O4 on C5 equatorial; F8 on C7 axial; S9 on C7 equatorial; N13 on C12 axial, 5.78
4: H22-O1-B2-O3 2°; O1-B2-O3-H23 2°; O1-B2-O4-C5 2°; B2-O4-C5-C6 158°; C6-C7-S9-H27 178°; O4 on C5 equatorial; F8 on C7 axial; S9 on C7 equatorial; N13 on C12 axial, 5.79
5: H22-O1-B2-O3 -177°; O1-B2-O3-H23 -160°; O1-B2-O4-C5 -160°; B2-O4-C5-C6 154°; C6-C7-S9-H27 -163°; O4 on C5 axial; F8 on C7 equatorial; S9 on C7 axial; N13 on C12 equatorial; hydrogen bond O3-H···N13 1.89 Å, 15.44

**C[P@](CCCO)c1ccc(C(F)(F)F)[nH]1**

1: C1-P2-C3-C4 -172°; P2-C3-C4-C5 149°; C3-C4-C5-O6 -63°; C4-C5-O6-H25 -177°; C1-P2-C7-C8 -87°; hydrogen bond N15-H···O6 1.96 Å, 0.00
2: C1-P2-C3-C4 -169°; P2-C3-C4-C5 148°; C3-C4-C5-O6 -61°; C4-C5-O6-H25 -101°; C1-P2-C7-C8 -98°; hydrogen bond N15-H···O6 2.02 Å, 1.05
3: C1-P2-C3-C4 -42°; P2-C3-C4-C5 -146°; C3-C4-C5-O6 63°; C4-C5-O6-H25 176°; C1-P2-C7-C8 -69°; hydrogen bond N15-H···O6 1.93 Å, 4.79
4: C1-P2-C3-C4 -171°; P2-C3-C4-C5 180°; C3-C4-C5-O6 62°; C4-C5-O6-H25 180°; C1-P2-C7-C8 49°, 9.67

**C[S@](=O)/C=C/C(=O)OCC#N**

1: C1-S2-C4-C5 119°; C4-C5-C6-O7 -3°; C5-C6-O8-C9 -179°; C6-O8-C9-C10 77°, 0.00
2: C1-S2-C4-C5 120°; C4-C5-C6-O7 2°; C5-C6-O8-C9 179°; C6-O8-C9-C10 -77°, 0.69
3: C1-S2-C4-C5 119°; C4-C5-C6-O7 -1°; C5-C6-O8-C9 -180°; C6-O8-C9-C10 179°, 1.44
4: C1-S2-C4-C5 119°; C4-C5-C6-O7 180°; C5-C6-O8-C9 180°; C6-O8-C9-C10 -178°, 2.64
5: C1-S2-C4-C5 118°; C4-C5-C6-O7 173°; C5-C6-O8-C9 178°; C6-O8-C9-C10 -81°, 3.71

18
C[S@](=O)/C=C/C(=O)OCC#N conformer 1, 0.00 kJ/mol
C -2.8949 -2.1465 -0.3876
S -2.4221 -0.8843 -1.5810
O -1.5204 -1.5201 -2.5624
C -1.4135 0.0354 -0.4518
C -0.1182 0.1922 -0.7151
C 0.7172 0.9989 0.1959
O 0.3384 1.5953 1.1690
O 2.0109 0.9871 -0.2096
C 2.8924 1.7277 0.6279
C 3.2076 0.9911 1.8577
N 3.4812 0.4095 2.8177
H -1.9943 -2.6532 -0.0490
H -3.5506 -2.8366 -0.9117
H -3.4243 -1.6805 0.4417
H -1.8978 0.5011 0.3980
H 0.3330 -0.2751 -1.5798
H 2.4558 2.6885 0.8900
H 3.7997 1.8695 0.0500

18
C[S@](=O)/C=C/C(=O)OCC#N conformer 2, 0.69 kJ/mol
C 0.9151 -2.9465 2.1092
S 1.9870 -1.9280 1.0819
O 2.5483 -0.8686 1.9441
C 0.6702 -1.2058 0.1427
C 0.5075 0.1154 0.1552
C -0.5539 0.7244 -0.6708
O -1.3416 0.1364 -1.3631
O -0.5386 2.0742 -0.5467
C -1.5265 2.7435 -1.3234
C -1.1395 2.8130 -2.7375
N -0.8327 2.8935 -3.8483
H 0.2587 -2.2899 2.6756
H 0.3479 -3.6274 1.4773
H 1.5661 -3.5064 2.7753
H 0.0693 -1.8620 -0.4753
H 1.1403 0.7478 0.7627
H -2.4860 2.2386 -1.2411
H -1.5915 3.7478 -0.9175

18
C[S@](=O)/C=C/C(=O)OCC#N conformer 3, 1.44 kJ/mol
C -0.7696 1.0664 3.5106
S -1.4645 1.7612 2.0019
O -2.6666 0.9729 1.6658
C -0.1535 1.2023 0.9491
C -0.4315 0.3693 -0.0514
C 0.6489 -0.0608 -0.9616
O 1.8029 0.2792 -0.9076
O 0.1761 -0.9164 -1.8941
C 1.1828 -1.3708 -2.7977
C 0.5467 -2.2917 -3.7380
N 0.0811 -3.0252 -4.4987
H -0.6954 -0.0118 3.3898
H 0.2045 1.5138 3.6999
H -1.4601 1.3167 4.3116
H 0.8375 1.6087 1.1116
H -1.4353 -0.0042 -0.2020
H 1.6185 -0.5300 -3.3338
H 1.9773 -1.8796 -2.2553

18
C[S@](=O)/C=C/C(=O)OCC#N conformer 4, 2.64 kJ/mol
C 0.8935 -3.2567 -0.4137
S 0.4136 -2.6111 1.1971
O -0.9463 -3.1080 1.4852
C 0.2598 -0.9292 0.6519
C -0.9219 -0.3230 0.7545
C -1.1446 1.0834 0.3723
O -2.2007 1.6544 0.4483
O -0.0194 1.6825 -0.0897
C -0.2252 3.0406 -0.4723
C 1.0516 3.5403 -0.9813
N 2.0506 3.9532 -1.3879
H 0.0873 -3.0610 -1.1167
H 1.8216 -2.7841 -0.7305
H 1.0416 -4.3257 -0.2865
H 1.1597 -0.4362 0.3078
H -1.7847 -0.8608 1.1244
H -0.9892 3.1076 -1.2443
H -0.5474 3.6339 0.3813

**C[S@](=O)/C=C\C(=O)OCC#N**

1: C1-S2-C4-C5 -87°; C4-C5-C6-O7 12°; C5-C6-O8-C9 179°; C6-O8-C9-C10 178°, 0.00
2: C1-S2-C4-C5 -86°; C4-C5-C6-O7 10°; C5-C6-O8-C9 180°; C6-O8-C9-C10 -79°, 0.50
3: C1-S2-C4-C5 -95°; C4-C5-C6-O7 -160°; C5-C6-O8-C9 -177°; C6-O8-C9-C10 -173°, 5.32
4: C1-S2-C4-C5 101°; C4-C5-C6-O7 119°; C5-C6-O8-C9 168°; C6-O8-C9-C10 -175°, 7.08
5: C1-S2-C4-C5 132°; C4-C5-C6-O7 -119°; C5-C6-O8-C9 -169°; C6-O8-C9-C10 -173°, 8.43

18
C[S@](=O)/C=C\C(=O)OCC#N conformer 1, 0.00 kJ/mol
C -1.3407 1.6536 -2.0542
S 0.3859 1.9617 -1.6367
O 1.0033 2.5967 -2.8207
C 0.9034 0.2476 -1.7395
C 0.8680 -0.6753 -0.7743
C 0.2465 -0.3993 0.5299
O -0.4426 0.5562 0.7919
O 0.5421 -1.3641 1.4253
C -0.0293 -1.1341 2.7136
C 0.3231 -2.2755 3.5559
N 0.5824 -3.1629 4.2477
H -1.8030 2.6341 -2.1393
H -1.3783 1.1369 -3.0102
H -1.8033 1.0784 -1.2572
H 1.3814 0.0557 -2.6940
H 1.3077 -1.6514 -0.9198
H -1.1110 -1.0431 2.6384
H 0.3644 -0.2151 3.1431

18
C[S@](=O)/C=C\C(=O)OCC#N conformer 2, 0.50 kJ/mol
C -2.2238 0.9925 -1.4625
S -0.9041 0.0516 -2.2532
O -1.4762 -0.5218 -3.4902
C -0.9313 -1.3115 -1.0877
C -0.2890 -1.4067 0.0801
C 0.4670 -0.2757 0.6372
O 0.4527 0.8540 0.2171
O 1.1935 -0.6586 1.7139
C 1.9574 0.3865 2.3096
C 3.1850 0.6505 1.5507
N 4.1656 0.8506 0.9739
H -3.1074 0.3615 -1.4020
H -2.4131 1.8415 -2.1151
H -1.8886 1.3275 -0.4854
H -1.4731 -2.1519 -1.5080
H -0.3008 -2.3260 0.6476
H 1.3714 1.3004 2.3705
H 2.2148 0.0355 3.3034

18
C[S@](=O)/C=C\C(=O)OCC#N conformer 3, 5.32 kJ/mol
C 1.8496 0.0366 -1.2879
S 0.1717 0.2893 -1.8937
O 0.2922 0.8157 -3.2692
C -0.1621 1.7462 -0.8982
C -0.7581 1.8322 0.2946
C -1.1803 0.6916 1.1280
O -1.9984 0.7447 2.0073
O -0.5271 -0.4481 0.7947
C -0.9591 -1.5949 1.5274
C -0.0541 -2.6867 1.1710
N 0.6617 -3.5510 0.8988
H 1.8224 -0.2053 -0.2292
H 2.4235 0.9396 -1.4836
H 2.2509 -0.7966 -1.8599
H 0.0743 2.6389 -1.4682
H -1.0080 2.7982 0.7096
H -1.9831 -1.8502 1.2616
H -0.9161 -1.4002 2.5969

18
C[S@](=O)/C=C\C(=O)OCC#N conformer 4, 7.08 kJ/mol
C -1.4215 0.3427 -1.8325
S -1.2422 1.6015 -0.5581
O 0.2083 1.8013 -0.3407
C -1.8972 0.6136 0.7797
C -1.1451 -0.0091 1.6847
C 0.3418 -0.0837 1.6182
O 1.0905 0.3524 2.4464
O 0.7389 -0.7673 0.5246
C 2.1355 -0.6276 0.2621
C 2.3964 -1.3049 -1.0072
N 2.6155 -1.8304 -2.0121
H -1.0748 0.7927 -2.7594
H -2.4713 0.0673 -1.9179
H -0.8070 -0.5119 -1.5609
H -2.9739 0.6703 0.8812
H -1.5985 -0.4635 2.5551
H 2.3782 0.4304 0.1779
H 2.7264 -1.0740 1.0590

**C#C[C@H]1CCCC[C@]1(Br)C(F)(F)F**

1: C7-C8-C10-F11 174°; C2 on C3 equatorial; Br9 on C8 axial; C10 on C8 equatorial, 0.00
2: C7-C8-C10-F11 57°; C2 on C3 axial; Br9 on C8 equatorial; C10 on C8 axial, 9.21
3: C7-C8-C10-F11 -179°, 25.05
4: C7-C8-C10-F11 -59°, 27.21

**C[Si](C)(C)C1=C[C@H](Oc2ccccc2)C1**

1: C1-Si2-C5-C6 0°; C6-C7-O8-C9 -176°; C7-O8-C9-C10 5°, 0.00
2: C1-Si2-C5-C6 3°; C6-C7-O8-C9 77°; C7-O8-C9-C10 180°, 1.17